## Effects of one substituent (computed, gas phase, 298.15 K, machine-learned potential, ±0.5 kcal/mol)

### Bond dissociation enthalpy

| substituent | molecule | product | bond dissociation enthalpy (kcal/mol) |
| --- | --- | --- | --- |
| H | 2-methoxymethylthiophene, COCc1cccs1 | COCc1c[c]cs1 + [H] | 115.4 |
| amino | COCc1ccc(N)s1 | COCc1c[c]c(N)s1 + [H] | 116.0 |
| acetoxy | COCc1ccc(OC(C)=O)s1 | COCc1c[c]c(OC(C)=O)s1 + [H] | 116.2 |
| chloro | COCc1ccc(Cl)s1 | COCc1c[c]c(Cl)s1 + [H] | 117.0 |
| fluoro | COCc1ccc(F)s1 | COCc1c[c]c(F)s1 + [H] | 117.7 |

| substituent | molecule | product | bond dissociation enthalpy (kcal/mol) |
| --- | --- | --- | --- |
| methoxycarbonyl | COC(=O)C(O)C(=O)CCCl | COC(=O)[CH]O + O=[C]CCCl | 67.9 |
| mercapto | O=C(CCCl)C(O)S | O=[C]CCCl + O[CH]S | 78.4 |
| fluoromethyl | O=C(CCCl)C(O)CF | O=[C]CCCl + O[CH]CF | 80.5 |
| 2-hydroxyethyl | O=C(CCCl)C(O)CCO | O=[C]CCCl + O[CH]CCO | 80.7 |
| H | O=C(CO)CCCl | O=[C]CCCl + [CH2]O | 82.8 |

### Hydrogenation of the C=C bond with [H][H]

| substituent | molecule | product | reaction enthalpy (kcal/mol) |
| --- | --- | --- | --- |
| formyl | NCC1C=C1C=O | NCC1CC1C=O | -56.2 |
| H | NCC1C=C1 | NCC1CC1 | -54.6 |
| propargyl | C#CCC1=CC1CN | C#CCC1CC1CN | -53.2 |
| 2-oxopropyl | CC(=O)CC1=CC1CN | CC(=O)CC1CC1CN | -53.0 |
| hydroxymethyl | NCC1C=C1CO | NCC1CC1CO | -50.0 |